# Geometry and vibrations of c1cc(CS[C@@H]2CC[C@H]3C[C@H]3NC2)[nH]n1, C11H17N3S (computed, gas phase, Å, at the energy minimum)

Frequencies (harmonic, cm-1): 29, 49, 70, 86, 129, 187, 197, 245, 266, 284, 320, 326, 358, 383, 415, 437, 524, 559, 575, 638, 682, 714, 716, 754, 773, 796, 803, 832, 848, 871, 886, 894, 920, 936, 937, 993, 1008, 1038, 1052, 1054, 1075, 1082, 1106, 1122, 1126, 1141, 1166, 1178, 1184, 1223, 1237, 1244, 1259, 1271, 1283, 1310, 1320, 1335, 1355, 1369, 1383, 1389, 1415, 1437, 1448, 1467, 1472, 1487, 1490, 1494, 1507, 1514, 1609, 3009, 3024, 3039, 3043, 3058, 3075, 3086, 3090, 3091, 3119, 3145, 3156, 3240, 3252, 3268, 3550, 3662
Zero-point energy: 173.0 kcal/mol
Entropy at 298.15 K (vibrations below 60 cm^-1 counted as 60): 487.4 J/(mol K)
Rotational constants (GHz): 0.798, 0.406, 0.332

32
C11H17N3S
C 1.040 -2.269 -2.580
C 0.805 -2.549 -1.219
C 1.813 -1.891 -0.546
C 2.114 -1.762 0.905
S 2.407 -0.061 1.464
C 0.809 0.774 1.175
C -0.363 -0.029 1.736
C -1.685 0.744 1.741
C -2.352 0.750 0.389
C -2.966 2.008 -0.166
C -1.686 1.475 -0.743
N -0.465 2.152 -0.417
C 0.665 1.235 -0.278
N 2.563 -1.292 -1.497
N 2.107 -1.493 -2.747
H 0.483 -2.594 -3.441
H 0.020 -3.143 -0.786
H 1.318 -2.221 1.486
H 3.041 -2.278 1.159
H 0.917 1.678 1.781
H -0.105 -0.327 2.754
H -0.494 -0.946 1.155
H -1.506 1.767 2.072
H -2.363 0.289 2.466
H -2.837 -0.179 0.117
H -3.865 1.931 -0.758
H -2.878 2.897 0.441
H -1.742 0.997 -1.718
H -0.262 2.858 -1.110
H 1.578 1.763 -0.552
H 0.570 0.371 -0.944
H 3.324 -0.656 -1.341